**Geometry, calculated (isolated molecules, Å, at the energy minimum)**

CC(=O)N[C@@H]1CCNCS1, C6H12N2OS:

22
C6H12N2OS
C -2.597 2.656 -0.600
C -2.008 1.268 -0.591
O -2.694 0.270 -0.723
N -0.658 1.206 -0.418
C 0.037 -0.054 -0.340
C 0.235 -0.517 1.097
C 0.984 -1.845 1.190
N 2.319 -1.833 0.606
C 2.310 -1.494 -0.788
S 1.625 0.159 -1.202
H -1.844 3.441 -0.601
H -3.230 2.769 0.278
H -3.227 2.756 -1.480
H -0.141 2.050 -0.247
H -0.571 -0.779 -0.882
H -0.754 -0.622 1.551
H 0.779 0.258 1.643
H 1.069 -2.149 2.232
H 0.410 -2.620 0.676
H 2.913 -1.189 1.112
H 1.723 -2.238 -1.326
H 3.321 -1.492 -1.188

Rotational constants (GHz): 2.425, 0.640, 0.562

COC(=O)c1cn(B(O)O)c(Cc2cn(C)c([Si](C)(C)C)n2)n1, C13H21BN4O4Si:

44
C13H21BN4O4Si
C 6.899 -0.464 -0.459
O 5.523 -0.308 -0.811
C 4.837 -1.458 -0.847
O 5.325 -2.536 -0.598
C 3.430 -1.266 -1.218
C 2.510 -2.266 -1.324
N 1.318 -1.668 -1.675
B 0.073 -2.430 -1.910
O -1.163 -1.921 -1.830
O 0.281 -3.741 -2.221
C 1.602 -0.317 -1.781
C 0.615 0.736 -2.177
C -0.222 1.202 -1.030
C -0.116 2.331 -0.266
N -1.096 2.236 0.690
C -1.378 3.249 1.687
C -1.776 1.071 0.493
Si -3.220 0.373 1.477
C -4.590 1.639 1.562
C -2.641 -0.067 3.197
C -3.776 -1.143 0.560
N -1.250 0.433 -0.553
N 2.853 -0.047 -1.517
H 7.316 0.537 -0.472
H 6.992 -0.907 0.530
H 7.406 -1.101 -1.179
H 2.594 -3.327 -1.184
H -1.275 -1.054 -1.356
H -0.554 -4.204 -2.302
H -0.036 0.368 -2.970
H 1.196 1.567 -2.570
H 0.564 3.162 -0.306
H -2.050 4.009 1.291
H -1.836 2.786 2.556
H -0.447 3.717 1.994
H -4.902 1.944 0.563
H -4.298 2.534 2.112
H -5.459 1.214 2.068
H -1.827 -0.791 3.154
H -3.458 -0.513 3.766
H -2.287 0.801 3.755
H -2.969 -1.869 0.470
H -4.608 -1.617 1.083
H -4.104 -0.892 -0.449

Rotational constants (GHz): 0.390, 0.121, 0.106

C[C@@H](O)[C@H]1CO1, C4H8O2:

14
C4H8O2
C -0.987 -1.284 -0.815
C -0.740 -0.124 0.134
O -0.509 -0.578 1.453
C 0.424 0.711 -0.347
C 1.268 1.458 0.577
O 1.705 0.198 0.034
H -1.805 -1.898 -0.445
H -0.091 -1.902 -0.889
H -1.240 -0.925 -1.812
H -1.626 0.510 0.186
H 0.379 -0.954 1.454
H 0.370 1.040 -1.380
H 1.821 2.314 0.217
H 1.031 1.434 1.631

Rotational constants (GHz): 6.439, 2.885, 2.462

CC(=O)O/C=C\C=C/CF, C7H9FO2:

19
C7H9FO2
C -2.781 2.221 1.369
C -2.487 0.757 1.290
O -3.182 -0.132 1.696
O -1.286 0.554 0.671
C -0.880 -0.751 0.505
C 0.279 -1.019 -0.105
C 1.169 -0.004 -0.638
C 2.355 -0.220 -1.229
C 3.004 -1.542 -1.436
F 3.284 -1.714 -2.790
H -3.712 2.372 1.903
H -1.965 2.733 1.873
H -2.857 2.628 0.362
H -1.555 -1.495 0.894
H 0.531 -2.065 -0.198
H 0.831 1.019 -0.541
H 2.916 0.631 -1.594
H 3.957 -1.598 -0.909
H 2.378 -2.374 -1.124

Rotational constants (GHz): 4.865, 0.407, 0.384

CC(=O)O/C=C\C=C\CF, C7H9FO2:

19
C7H9FO2
C 2.858 0.160 2.240
C 1.594 0.960 2.219
O 1.291 1.831 2.983
O 0.801 0.555 1.182
C -0.406 1.202 1.031
C -1.230 0.850 0.041
C -0.961 -0.192 -0.929
C -1.825 -0.545 -1.889
C -1.557 -1.647 -2.850
F -1.615 -1.169 -4.157
H 3.386 0.290 1.298
H 2.619 -0.896 2.343
H 3.477 0.489 3.066
H -0.605 1.976 1.754
H -2.166 1.388 -0.030
H -0.010 -0.707 -0.854
H -2.777 -0.036 -1.983
H -0.567 -2.073 -2.693
H -2.306 -2.436 -2.772

Rotational constants (GHz): 3.719, 0.412, 0.378

COc1cc(C)c(OC(=O)[C@@H]2CCN[C@@H]2OC(F)(F)F)cn1, C13H15F3N2O4:

37
C13H15F3N2O4
C -1.305 -4.546 -4.172
O -0.278 -4.313 -3.212
C -0.419 -3.212 -2.451
C 0.583 -2.985 -1.496
C 0.499 -1.876 -0.679
C 1.516 -1.584 0.378
C -0.609 -1.043 -0.883
O -0.828 0.078 -0.076
C -0.097 1.185 -0.370
O 0.746 1.227 -1.219
C -0.539 2.334 0.499
C 0.285 3.615 0.324
C 0.325 4.250 1.727
N -0.501 3.352 2.545
C -0.441 2.058 1.992
O 0.874 1.391 2.166
C 1.026 0.714 3.301
F 0.857 1.481 4.394
F 2.247 0.209 3.343
F 0.155 -0.298 3.425
C -1.546 -1.344 -1.840
N -1.464 -2.428 -2.629
H -1.366 -3.723 -4.881
H -1.021 -5.463 -4.677
H -2.270 -4.661 -3.684
H 1.402 -3.684 -1.411
H 1.049 -1.571 1.361
H 1.974 -0.609 0.217
H 2.296 -2.342 0.374
H -1.593 2.512 0.286
H 1.282 3.361 -0.025
H -0.166 4.275 -0.412
H -0.101 5.251 1.744
H 1.352 4.307 2.092
H -0.323 3.390 3.537
H -1.196 1.387 2.390
H -2.403 -0.698 -1.979

Rotational constants (GHz): 0.586, 0.147, 0.128